## Calculated enthalpies of isomers (isolated molecules, 298.15 K, ±0.2 kcal/mol)

### C9H12N4O2

{"isomer": "O=C([C@H]1C[C@H]2NCO[C@@H]2C1)n1cncn1", "enthalpy_above_the_lowest_of_these_kcal_per_mol": 16.6}
{"isomer": "O=C([C@H]1C[C@@H]2NCO[C@H]2C1)n1cncn1", "enthalpy_above_the_lowest_of_these_kcal_per_mol": 16.5}
{"isomer": "O=C([C@@H]1C[C@H]2NCO[C@H]2C1)n1cncn1", "enthalpy_above_the_lowest_of_these_kcal_per_mol": 0.6}
{"isomer": "O=C([C@H]1C[C@H]2NCO[C@H]2C1)n1cncn1", "enthalpy_above_the_lowest_of_these_kcal_per_mol": 0.0}

### C11H17NO

{"isomer": "C=CC[C@H](C=C)C[C@H](C=C)C(N)=O", "enthalpy_above_the_lowest_of_these_kcal_per_mol": 0.0}
{"isomer": "C=CC[C@H](C=C)C[C@@H](C=C)C(N)=O", "enthalpy_above_the_lowest_of_these_kcal_per_mol": 0.4}